Tautomeric equilibria, calculated (isolated molecules, 298.15 K, ±3 kJ/mol)

tautomer A: tautomer B; ΔH (A to B) (kJ/mol); ΔG (A to B) (kJ/mol)
C=C(O)Oc1cc(F)cc(S(C)(=O)=O)c1: CC(=O)Oc1cc(F)cc(S(C)(=O)=O)c1; -105.8; -108.0